**Proton affinities, computed (gas phase, 298.15 K, from a machine-learned potential, ±0.5 kcal/mol)**

**OCc1cnc(-c2ccccc2)cn1**

ion formed: atom | proton affinity (kcal/mol)
OCc1cnc(-c2ccccc2)c[nH+]1: N | 222.0
OCc1c[nH+]c(-c2ccccc2)cn1: N | 221.5

**OCc1cnc(Br)cn1**

OCc1cnc(Br)c[nH+]1: N | 213.1
OCc1c[nH+]c(Br)cn1: N | 210.0

**OCc1cnc(C2CC2)cn1**

OCc1cnc(C2CC2)c[nH+]1: N | 222.6
OCc1c[nH+]c(C2CC2)cn1: N | 219.4

**OCc1cnc(Cc2ccccc2)cn1**

OCc1c[nH+]c(Cc2ccccc2)cn1: N | 224.6
OCc1cnc(Cc2ccccc2)c[nH+]1: N | 223.4

**OCc1cnc(Cl)cn1**

OCc1cnc(Cl)c[nH+]1: N | 212.6
OCc1c[nH+]c(Cl)cn1: N | 208.9

**OCc1cnc(S)cn1**

OCc1cnc(S)c[nH+]1: N | 217.5
OCc1c[nH+]c(S)cn1: N | 213.6
OCc1cnc([SH2+])cn1: S | 183.1

**Oc1cnc(-c2ccccc2)cn1**

Oc1c[nH+]c(-c2ccccc2)cn1: N | 218.0
Oc1cnc(-c2ccccc2)c[nH+]1: N | 211.7
[OH2+]c1cnc(-c2ccccc2)cn1: O | 172.2

**Oc1cnc(Br)cn1**

Oc1c[nH+]c(Br)cn1: N | 206.1
Oc1cnc(Br)c[nH+]1: N | 202.3
[OH2+]c1cnc(Br)cn1: O | 164.6